A relaxed molecule: calculated positions (Å); atoms in the order of the SMILES, hydrogens last

atom x y z
C1 -1.295 -3.394 2.002
C2 -0.102 -2.481 2.112
O3 0.420 -2.234 3.177
C4 0.410 -1.898 0.812
C5 1.396 -0.738 0.995
C6 2.041 -0.417 -0.318
C7 1.837 0.715 -0.990
C8 0.939 1.816 -0.498
C9 -0.237 1.994 -1.405
C10 -0.674 3.031 -2.165
C11 -1.875 2.586 -2.807
C12 -2.071 1.314 -2.387
O13 -1.083 0.933 -1.530
C14 0.494 1.588 0.921
C15 0.702 0.454 1.586
H16 -1.446 -3.925 2.937
H17 -2.178 -2.794 1.779
H18 -1.167 -4.097 1.180
H19 0.890 -2.720 0.270
H20 -0.434 -1.579 0.195
H21 2.158 -1.080 1.701
H22 2.691 -1.175 -0.740
H23 2.314 0.871 -1.949
H24 1.484 2.765 -0.548
H25 -0.197 3.991 -2.254
H26 -2.503 3.136 -3.485
H27 -2.825 0.578 -2.591
H28 -0.037 2.405 1.396
H29 0.350 0.352 2.605

Bonds of each atom but hydrogen, with their lengths:
C1: C2 1.506, H16 1.086, H17 1.091, H18 1.089
C2: C1 1.506, O3 1.211, C4 1.514
O3: C2 1.211
C4: C2 1.514, C5 1.533, H19 1.095, H20 1.093
C5: C4 1.533, C6 1.498, C15 1.501, H21 1.094
C6: C5 1.498, C7 1.332, H22 1.084
C7: C6 1.332, C8 1.504, H23 1.082
C8: C7 1.504, C9 1.496, C14 1.505, H24 1.096
C9: C8 1.496, C10 1.358, O13 1.363
C10: C9 1.358, C11 1.433, H25 1.076
C11: C10 1.433, C12 1.354, H26 1.075
C12: C11 1.354, O13 1.362, H27 1.073
O13: C9 1.363, C12 1.362
C14: C8 1.505, C15 1.331, H28 1.084
C15: C5 1.501, C14 1.331, H29 1.083

Double bonds: C2=O3, C6=C7, C14=C15
Aromatic bonds: C9:C10, C9:O13, C10:C11, C11:C12, C12:O13

C8 [C@@H]: H24, C9, C14 clockwise seen from C7

SMILES: CC(=O)C[C@H]1C=C[C@@H](c2ccco2)C=C1